Enthalpies of isomers of C5H9NO2 (calculated, gas phase, 298.15 K, ±0.016 eV):

isomer: enthalpy above the lowest of these (eV)
- C=C(C)/C(CO)=N/O: 2.119
- O=C(O)C[C@H]1CCN1: 0.290
- C=CN[C@H](C)C(=O)O: 0.000